Vibrations, computed (isolated molecules, harmonic)

**NS(=O)(=O)[C@H]1NCCC[C@H]1/C=C/C(=O)Oc1ccccc1B(O)O, C14H19BN2O6S**

Harmonic vibrations (cm^-1): 10, 18, 31, 36, 55, 65, 74, 90, 109, 120, 149, 154, 176, 188, 209, 241, 250, 277, 290, 308, 321, 337, 348, 364, 399, 409, 419, 429, 483, 496, 509, 517, 522, 548, 556, 592, 603, 663, 667, 675, 681, 707, 720, 743, 769, 790, 801, 825, 841, 854, 878, 887, 890, 897, 921, 947, 974, 982, 1006, 1012, 1018, 1020, 1056, 1056, 1067, 1086, 1093, 1101, 1106, 1143, 1159, 1163, 1176, 1180, 1194, 1202, 1216, 1253, 1257, 1275, 1290, 1311, 1318, 1324, 1334, 1343, 1370, 1387, 1394, 1402, 1411, 1416, 1423, 1486, 1490, 1495, 1500, 1513, 1523, 1591, 1620, 1655, 1706, 1811, 2943, 2946, 3026, 3053, 3074, 3092, 3098, 3104, 3185, 3186, 3190, 3198, 3208, 3220, 3524, 3530, 3641, 3817, 3862
Zero-point energy: 9.278 eV
Entropy at 298.15 K (vibrations below 60 cm^-1 counted as 60): 667.7 J/(mol K)
Rotational constants (GHz): 0.421, 0.096, 0.088

**NS(=O)(=O)[C@H]1NCCC[C@H]1/C=C\C(=O)Oc1ccccc1B(O)O, C14H19BN2O6S**

Harmonic vibrations (cm^-1): 9, 15, 34, 39, 55, 72, 79, 106, 111, 126, 144, 150, 191, 196, 220, 261, 268, 285, 298, 313, 324, 349, 358, 388, 410, 420, 445, 459, 483, 501, 515, 519, 523, 552, 557, 581, 619, 659, 663, 668, 685, 709, 721, 743, 768, 778, 800, 822, 843, 846, 856, 881, 886, 895, 912, 941, 964, 979, 992, 1007, 1009, 1019, 1034, 1055, 1063, 1083, 1089, 1094, 1104, 1141, 1146, 1154, 1176, 1182, 1196, 1199, 1214, 1248, 1254, 1266, 1289, 1303, 1312, 1319, 1346, 1359, 1365, 1391, 1392, 1393, 1412, 1424, 1461, 1485, 1486, 1491, 1498, 1503, 1524, 1596, 1620, 1656, 1688, 1795, 3027, 3030, 3035, 3040, 3085, 3102, 3107, 3111, 3169, 3187, 3197, 3202, 3208, 3215, 3506, 3527, 3644, 3825, 3860
Zero-point energy: 9.293 eV
Entropy at 298.15 K (vibrations below 60 cm^-1 counted as 60): 660.0 J/(mol K)
Rotational constants (GHz): 0.441, 0.099, 0.089

**NS(=O)(=O)[C@H]1NCCC[C@@H]1/C=C/C(=O)Oc1ccccc1B(O)O, C14H19BN2O6S**

Harmonic vibrations (cm^-1): 7, 18, 26, 39, 47, 64, 81, 98, 114, 130, 146, 150, 185, 199, 203, 232, 271, 281, 292, 320, 334, 345, 355, 405, 418, 428, 445, 461, 469, 492, 506, 509, 526, 549, 555, 558, 571, 628, 636, 663, 676, 691, 722, 745, 769, 779, 784, 835, 851, 857, 880, 891, 892, 911, 928, 948, 978, 987, 1008, 1015, 1018, 1021, 1054, 1059, 1068, 1082, 1091, 1105, 1119, 1145, 1153, 1167, 1176, 1185, 1199, 1218, 1245, 1265, 1272, 1288, 1292, 1298, 1319, 1324, 1337, 1343, 1364, 1382, 1392, 1401, 1408, 1416, 1422, 1486, 1489, 1498, 1501, 1516, 1523, 1593, 1620, 1656, 1692, 1804, 2960, 2962, 3010, 3028, 3045, 3088, 3098, 3101, 3187, 3198, 3198, 3208, 3215, 3217, 3519, 3531, 3651, 3816, 3862
Zero-point energy: 9.287 eV
Entropy at 298.15 K (vibrations below 60 cm^-1 counted as 60): 662.7 J/(mol K)
Rotational constants (GHz): 0.395, 0.103, 0.100

**NS(=O)(=O)[C@H]1NCCC[C@@H]1/C=C\C(=O)Oc1ccccc1B(O)O, C14H19BN2O6S**

Harmonic vibrations (cm^-1): 10, 17, 30, 46, 50, 68, 80, 89, 116, 144, 149, 149, 167, 186, 196, 221, 272, 282, 284, 301, 317, 358, 369, 374, 399, 418, 421, 445, 490, 498, 515, 517, 523, 552, 558, 560, 605, 637, 656, 664, 667, 714, 716, 740, 768, 772, 786, 795, 835, 847, 858, 873, 890, 894, 916, 932, 948, 979, 1006, 1008, 1017, 1020, 1050, 1054, 1060, 1075, 1084, 1090, 1103, 1144, 1150, 1176, 1176, 1178, 1184, 1209, 1215, 1226, 1264, 1288, 1294, 1312, 1319, 1334, 1343, 1351, 1376, 1383, 1392, 1399, 1418, 1424, 1447, 1486, 1491, 1500, 1508, 1523, 1524, 1584, 1620, 1656, 1683, 1791, 3022, 3040, 3049, 3087, 3090, 3091, 3096, 3110, 3164, 3187, 3198, 3199, 3208, 3214, 3534, 3543, 3655, 3832, 3861
Zero-point energy: 9.285 eV
Entropy at 298.15 K (vibrations below 60 cm^-1 counted as 60): 664.9 J/(mol K)
Rotational constants (GHz): 0.416, 0.112, 0.100